Bond strengths, calculated (gas phase, 298.15 K, ±0.02 eV)

COC(=O)CCC(C)C(N)=O

bond: radicals formed | bond dissociation enthalpy (eV)
C-C: COC(=O)CC[CH]C(N)=O + [CH3] | 3.695
C-C: [CH2]CC(=O)OC + C[CH]C(N)=O | 3.698
C-O: [CH3] + CC(CCC([O])=O)C(N)=O | 3.841
C-C: C[CH]CCC(=O)OC + N[C]=O | 3.843
C-C: [CH2]C(=O)OC + [CH2]C(C)C(N)=O | 3.877
C-H: COC(=O)CC[C](C)C(N)=O + [H] | 3.991
C-H: COC(=O)[CH]CC(C)C(N)=O + [H] | 4.151
C-C: CO[C]=O + [CH2]CC(C)C(N)=O | 4.190
C-H: COC(=O)C[CH]C(C)C(N)=O + [H] | 4.308
C-H: [CH2]OC(=O)CCC(C)C(N)=O + [H] | 4.325
C-N: COC(=O)CCC(C)[C]=O + [NH2] | 4.358
C-O: C[O] + CC(CC[C]=O)C(N)=O | 4.412
C-H: [CH2]C(CCC(=O)OC)C(N)=O + [H] | 4.477
N-H: COC(=O)CCC(C)C([NH])=O + [H] | 4.945

COC(=O)C1CCN(S(C)(=O)=O)C1

N-S: COC(=O)C1CC[N]C1 + C[S](=O)=O | 2.976
C-S: COC(=O)C1CCN([S](=O)=O)C1 + [CH3] | 3.148
C-O: [CH3] + CS(=O)(=O)N1CCC(C([O])=O)C1 | 3.780
C-H: COC(=O)[C]1CCN(S(C)(=O)=O)C1 + [H] | 3.927
C-C: CO[C]=O + CS(=O)(=O)N1C[CH]CC1 | 3.940
C-H: COC(=O)C1[CH]N(S(C)(=O)=O)CC1 + [H] | 3.941
C-H: COC(=O)C1C[CH]N(S(C)(=O)=O)C1 + [H] | 3.950
C-H: COC(=O)C1[CH]CN(S(C)(=O)=O)C1 + [H] | 4.276
C-O: C[O] + CS(=O)(=O)N1CCC([C]=O)C1 | 4.317
C-H: [CH2]OC(=O)C1CCN(S(C)(=O)=O)C1 + [H] | 4.327
C-H: [CH2]S(=O)(=O)N1CCC(C(=O)OC)C1 + [H] | 4.474